One bond to hydrogen stretched or pressed, calculated positions (Å) and forces (eV/Å, ±0.009). Atoms in the order of the SMILES, hydrogens last

molecule                bond    relaxed length (Å)  length (Å)  force on H, away from its neighbour (eV/Å)  energy above the relaxed shape (eV)
C=CO[C@H](C)/C=C/C(C)C  C9–H21  1.091               1.309       -3.883                                      0.518

C=CO[C@H](C)/C=C/C(C)C:

atom  x (Å)   y (Å)   z (Å)   Fx (eV/Å)  Fy (eV/Å)  Fz (eV/Å)
C1    0.130   -2.888  -0.869  -0.001     -0.001     0.033
C2    0.366   -3.134  0.421   -0.006     0.009      -0.026
O3    0.931   -2.325  1.349   0.000      0.006      -0.006
C4    1.337   -1.016  0.932   -0.010     -0.025     -0.023
C5    2.283   -0.527  2.008   0.006      0.004      0.034
C6    0.151   -0.113  0.787   -0.008     0.008      0.005
C7    -0.088  0.650   -0.277  0.021      -0.015     0.014
C8    -1.241  1.595   -0.421  0.153      0.027      -0.245
C9    -0.744  3.031   -0.568  1.849      0.228      -2.643
C10   -2.101  1.201   -1.620  -0.030     -0.006     0.029
H11   0.339   -1.946  -1.347  0.000      -0.002     -0.004
H12   -0.314  -3.674  -1.460  0.003      -0.002     -0.001
H13   0.114   -4.085  0.868   0.002      -0.006     0.000
H14   1.864   -1.097  -0.024  -0.002     0.004      0.011
H15   1.757   -0.455  2.960   0.014      -0.002     -0.010
H16   3.116   -1.219  2.124   -0.013     0.012      -0.009
H17   2.666   0.458   1.747   0.003      -0.003     -0.002
H18   -0.519  -0.084  1.642   -0.005     -0.003     0.005
H19   0.593   0.600   -1.126  -0.012     0.012      0.000
H20   -1.849  1.526   0.486   0.008      0.059      0.009
H21   0.002   3.150   -1.637  -2.211     -0.338     3.174
H22   -1.580  3.723   -0.666  0.094      0.023      -0.185
H23   -0.148  3.332   0.294   0.129      0.012      -0.162
H24   -1.517  1.260   -2.540  0.013      0.002      0.003
H25   -2.953  1.873   -1.722  0.008      -0.008     -0.005
H26   -2.472  0.182   -1.519  -0.007     0.004      0.007